Conformers of O=C1[C@H](CF)CC[C@@H]1Oc1ccccc1, calculated (gas phase, atoms numbered as in the SMILES, hydrogens last, machine-learned potential, ±0.4 kJ/mol)

conformer: shape | energy above the lowest (kJ/mol)
1: C2-C3-C4-F5 176°; C7-C8-O9-C10 166°; C8-O9-C10-C11 12° | 0.00
2: C2-C3-C4-F5 -65°; C7-C8-O9-C10 167°; C8-O9-C10-C11 -171° | 1.78
3: C2-C3-C4-F5 -66°; C7-C8-O9-C10 164°; C8-O9-C10-C11 13° | 1.86
4: C2-C3-C4-F5 -67°; C7-C8-O9-C10 157°; C8-O9-C10-C11 16° | 2.23